**Tautomers (calculated, isolated molecules, 298.15 K, machine-learned potential, ±4 kJ/mol)**

tautomer A: tautomer B, ΔH (A to B) (kJ/mol), ΔG (A to B) (kJ/mol), B at equilibrium (%)
CC(C)COC(=O)NCN: CC(C)COC(O)=NCN, 74.6, 78.0, <1
CC(=O)OCC=NCN(C)C: C=C(O)OCC=NCN(C)C, 106.6, 109.9, <1
c1nc2c(CCC34CCCCC3OCCC4)nncc2[nH]1: c1nc2cnnc(CCC34CCCCC3OCCC4)c2[nH]1, 2.0, 2.4, 27
c1nc2c(CCC34CCCCC3OCCC4)nncc2[nH]1: c1nc2c[nH]nc(CCC34CCCCC3OCCC4)c-2n1, 3.1, 4.0, 17
c1nc2c(CCC34CCCCC3OCCC4)nncc2[nH]1: c1nc2cn[nH]c(CCC34CCCCC3OCCC4)c-2n1, 10.2, 10.6, 1